Computed enthalpies of isomers (gas phase, 298.15 K):

C8H15BO2 (±2 kJ/mol):

isomer,ΔH relative to the lowest isomer listed (kJ/mol)
OB(O)[C@@H]1CC[C@@H]1C1CCC1,115.9
CC(C)/C(=C/B(O)O)C1CC1,85.2
OB(O)[C@@H]1CC[C@H](C2CC2)C1,49.4
CC(C)[C@@H]1C[C@H]1/C=C/B(O)O,69.5
C=C[C@@H](C)C[C@@H](C=C)B(O)O,71.4
C=C[C@@H]1CCC[C@H](B(O)O)C1,0.0
OB(O)[C@@H]1C[C@@H]2CCCC[C@@H]21,24.8
C=C[C@H]1CC[C@H](B(O)O)CC1,0.5

C17H18N2O3S (±4 kJ/mol):

isomer,ΔH relative to the lowest isomer listed (kJ/mol)
O=S(=O)(c1ccccc1/C=N\O)[C@@H]1CCCc2cnccc2C1,265.2
COC(=O)[C@@]12CCC[C@@H]1C[C@H]2NC(=O)c1cc2cccnc2s1,68.4
C[C@@H](O[C@@H]1Cc2c(/N=C/c3cccs3)ccnc2[C@@H]1C)C(=O)O,95.4
C[C@@H]1CS[C@@H](NC(=O)COC(=O)c2nccc3ccccc23)C1,0.0

C11H12FNO2 (±1 kJ/mol):

isomer,ΔH relative to the lowest isomer listed (kJ/mol)
O=[N+]([O-])c1ccc([C@@H]2CC[C@@H]2CF)cc1,7.6
O=[N+]([O-])c1ccc([C@@H]2CC[C@H]2CF)cc1,0.0

C14H19N3O2 (±1.2 kJ/mol):

isomer,ΔH relative to the lowest isomer listed (kJ/mol)
O=C(C[C@@H]1CCCc2ncncc21)[C@@H]1CCNCO1,0.0
O=C(C[C@@H]1CCCc2ncncc21)[C@H]1CCNCO1,3.8

C13H16ClNO (±1.1 kJ/mol):

isomer,ΔH relative to the lowest isomer listed (kJ/mol)
C=CCC/N=C(\Cc1ccc(Cl)cc1)OC,0.0
C=CCC/N=C(/Cc1ccc(Cl)cc1)OC,16.1

C7H9NO2S (±2 kJ/mol):

isomer,ΔH relative to the lowest isomer listed (kJ/mol)
NCc1ccc(CC(=O)O)s1,0.0
CSC(=O)CCC(=O)CC#N,37.1

C12H14O3 (±1 kJ/mol):

isomer,ΔH relative to the lowest isomer listed (kJ/mol)
Cc1ccc([C@@H]2C(=O)OC[C@H]2CO)cc1,0.0
Cc1ccc([C@@H]2C(=O)OC[C@@H]2CO)cc1,3.7

C11H12O4 (±3 kJ/mol):

isomer,ΔH relative to the lowest isomer listed (kJ/mol)
COc1ccc([C@@H]2O[C@H]2OC(C)=O)cc1,88.5
COc1ccc([C@@H]2C(=O)OC[C@@H]2O)cc1,0.0
O=C1OC[C@@H](CO)[C@@H]1Oc1ccccc1,15.9
C=C[C@@H](OC(=O)C[C@H]1CO1)c1ccco1,204.4